**Calculated reaction enthalpies from bond strengths (isolated molecules, 298.15 K, bond dissociation enthalpies in kJ/mol, machine-learned potential, ±2 kJ/mol)**

COC(=O)C1CN(Br)CCO1 + CCl → COC(C)=O + ClC1CN(Br)CCO1; broken C-C in COC(=O)C1CN(Br)CCO1 370.7, C-Cl in CCl 349.7; formed C-C in COC(C)=O 395.3, C-Cl in ClC1CN(Br)CCO1 343.5; ΔH 720.4 - 738.8 = -18.4 kJ/mol

CS(=O)CC(=O)S + CCl → CC(=O)S + CS(=O)CCl; broken C-C in CS(=O)CC(=O)S 336.7, C-Cl in CCl 349.7; formed C-C in CC(=O)S 343.0, C-Cl in CS(=O)CCl 341.0; ΔH 686.4 - 684.0 = 2.4 kJ/mol

CC(=O)c1cccc(NC[N+](=O)[O-])c1 + F → O=[N+]([O-])CNc1cccc(F)c1 + CC=O; broken C-C in CC(=O)c1cccc(NC[N+](=O)[O-])c1 410.3, F-H in F 570.3; formed C-F in O=[N+]([O-])CNc1cccc(F)c1 529.5, C-H in CC=O 372.9; ΔH 980.6 - 902.4 = 78.2 kJ/mol

O=C(O)c1cc2ccccc2o1 + Br → Brc1cc2ccccc2o1 + O=CO; broken C-C in O=C(O)c1cc2ccccc2o1 467.4, Br-H in Br 364.7; formed C-Br in Brc1cc2ccccc2o1 359.8, C-H in O=CO 411.6; ΔH 832.1 - 771.4 = 60.7 kJ/mol

C#CC(C)(O)OC + OO → C#CO + COC(C)(O)O; broken C-C in C#CC(C)(O)OC 494.0, O-O in OO 209.5; formed C-O in C#CO 512.3, C-O in COC(C)(O)O 430.9; ΔH 703.5 - 943.2 = -239.7 kJ/mol